**Computed reaction thermochemistry (isolated molecules, 298.15 K, from a machine-learned potential, ±3 kJ/mol)**

| reaction | type | ΔH (kJ/mol) |
| --- | --- | --- |
| CC(=O)c1nccc(S(C)=O)n1 + [H][H] (hydrogen) ⇌ CC(O)c1nccc(S(C)=O)n1 | hydrogenation of the C=O bond | -81 |
| CC(=O)c1nccc(S(C)=O)n1 + ClCl (chlorine) ⇌ CC(=O)c1nccc(S(=O)CCl)n1 + Cl (hydrogen chloride) | chlorination of a saturated carbon | -102 |
| CC(=O)c1nccc(S(C)=O)n1 + CN (methylamine) ⇌ CN=C(C)c1nccc(S(C)=O)n1 + O (water) | imine formation with methylamine | -9 |
| CC(=O)c1nccc(S(C)=O)n1 + ClCl (chlorine) ⇌ CC(=O)c1nc(Cl)cc(S(C)=O)n1 + Cl (hydrogen chloride) | chlorination of the aromatic ring | -125 |